**Geometry and vibrations, computed (isolated molecules, Å, at the energy minimum)**

**COC/C=C\[Si](C)(C)C, C7H16OSi**

25
COC/C=C\[Si](C)(C)C C7H16OSi
H 1.68 0.46 2.11
C -0.67 2.62 1.56
C -2.01 0.12 0.52
H 0.27 3.15 1.74
C 0.52 1.36 -0.84
H -1.18 2.51 2.52
H -2.63 0.72 -0.15
H 0.23 -0.11 2.93
Si -0.35 0.94 0.77
H 1.47 1.11 -2.69
C 1.00 0.62 -1.84
H 0.44 -1.15 -2.89
H 0.65 2.43 -0.98
H -1.90 -0.87 0.08
C 0.72 -0.04 1.95
H -1.29 3.24 0.92
H 1.35 -3.27 -1.02
O 0.37 -1.46 -0.85
H -0.23 -3.18 -1.83
C 0.98 -0.87 -1.97
H -0.13 -3.24 -0.05
H 2.01 -1.24 -2.08
H -2.54 0.03 1.47
H 0.91 -1.04 1.58
C 0.34 -2.86 -0.95

Frequencies (harmonic, cm-1): 24, 58, 90, 99, 128, 130, 152, 179, 187, 219, 222, 224, 229, 289, 400, 415, 574, 649, 669, 679, 696, 704, 711, 783, 791, 865, 866, 879, 934, 1009, 1042, 1045, 1174, 1187, 1206, 1263, 1271, 1278, 1280, 1290, 1397, 1428, 1455, 1463, 1465, 1466, 1473, 1480, 1484, 1500, 1505, 1522, 1666, 2957, 2980, 2997, 3022, 3029, 3030, 3054, 3091, 3103, 3104, 3104, 3107, 3128, 3136, 3139, 3140
Zero-point energy: 134.8 kcal/mol
Entropy at 298.15 K (vibrations below 60 cm^-1 counted as 60): 481.8 J/(mol K)
Rotational constants (GHz): 1.955, 0.898, 0.773

**COC/C=C/c1ccc(C#N)cc1, C11H11NO**

24
COC/C=C/c1ccc(C#N)cc1 C11H11NO
H -2.93 -2.78 -1.39
C 2.42 1.56 0.29
H -0.83 -1.55 -1.82
C -0.87 -0.48 0.03
H 0.76 0.13 -1.28
C 3.96 2.00 -1.40
C -3.25 -1.86 0.52
H -3.32 -0.78 2.37
C -4.47 -2.57 0.77
C -2.55 -2.08 -0.67
C -1.59 -0.26 1.21
N -5.46 -3.15 0.98
O 2.73 1.40 -1.07
H 3.94 3.08 -1.21
H -1.24 0.46 1.94
H 0.82 0.98 1.65
C 0.39 0.21 -0.26
H 2.36 2.63 0.53
C -2.77 -0.95 1.46
C -1.37 -1.39 -0.90
H 4.78 1.56 -0.82
H 3.22 1.14 0.91
C 1.13 0.89 0.62
H 4.14 1.82 -2.45

Frequencies (harmonic, cm-1): 26, 43, 74, 84, 137, 146, 197, 208, 236, 289, 306, 406, 409, 461, 472, 550, 553, 617, 657, 722, 760, 797, 847, 858, 872, 948, 974, 989, 999, 1038, 1042, 1073, 1130, 1176, 1188, 1197, 1221, 1227, 1245, 1270, 1299, 1329, 1330, 1354, 1424, 1442, 1482, 1501, 1505, 1521, 1548, 1604, 1657, 1713, 2278, 2960, 2982, 2999, 3057, 3147, 3161, 3183, 3188, 3195, 3210, 3211
Zero-point energy: 121.1 kcal/mol
Entropy at 298.15 K (vibrations below 60 cm^-1 counted as 60): 467.7 J/(mol K)
Rotational constants (GHz): 3.857, 0.264, 0.248

**COC/C=C/c1ccc(F)cc1, C10H11FO**

23
COC/C=C/c1ccc(F)cc1 C10H11FO
H -0.53 2.25 1.94
H -1.99 3.12 1.41
C 1.13 -1.66 -0.18
H 2.79 -3.03 -0.19
C 2.29 -2.21 -0.68
C -0.73 0.03 -0.32
H -3.26 -0.17 1.63
C 0.49 -0.59 -0.83
H -1.25 0.69 -1.01
C -1.55 2.52 2.22
H 0.56 0.70 -2.54
C -1.25 -0.10 0.91
C 2.21 -0.66 -2.54
H 2.65 -0.29 -3.46
H -0.75 -0.71 1.66
H 0.70 -2.07 0.73
C 1.05 -0.12 -2.02
O -2.34 1.38 2.49
C 2.82 -1.69 -1.86
C -2.51 0.57 1.34
H -2.92 1.16 0.52
F 3.95 -2.23 -2.35
H -1.54 3.11 3.13

Frequencies (harmonic, cm-1): 27, 52, 75, 109, 135, 187, 229, 306, 322, 376, 397, 421, 443, 497, 533, 578, 645, 723, 784, 818, 829, 857, 871, 950, 957, 976, 991, 1006, 1033, 1102, 1116, 1158, 1178, 1185, 1216, 1230, 1270, 1286, 1315, 1322, 1328, 1357, 1398, 1447, 1477, 1494, 1499, 1518, 1552, 1637, 1657, 1707, 2992, 2998, 3061, 3087, 3134, 3144, 3158, 3182, 3195, 3216, 3217
Zero-point energy: 117.2 kcal/mol
Entropy at 298.15 K (vibrations below 60 cm^-1 counted as 60): 446.5 J/(mol K)
Rotational constants (GHz): 3.013, 0.332, 0.321